Computed conformers (isolated molecules, atoms numbered as in the SMILES, hydrogens last, ±0.1 kcal/mol)

C1CS[C@@H]2NC[C@@]23CCO[C@@H]3C1

conformer,shape,relative energy (kcal/mol)
1,differs in other angles,0.00
2,differs in other angles,1.12
3,differs in other angles,5.54

C1CS[C@@H]2NC[C@@]23CCO[C@H]3C1

conformer,shape,relative energy (kcal/mol)
1,differs in other angles,0.00
2,differs in other angles,4.49
3,differs in other angles,4.68

C1CS[C@@H]2NC[C@]23CCO[C@H]3C1

conformer,shape,relative energy (kcal/mol)
1,differs in other angles,0.00
2,differs in other angles,1.39
3,differs in other angles,3.02
4,differs in other angles,4.22

C1CS[C@@H]2NCN[C@@H]2C1

conformer,shape,relative energy (kcal/mol)
1,N5 on C4 equatorial; N7 on C8 axial,0.00
2,N5 on C4 equatorial; N7 on C8 axial,1.78
3,differs in other angles,2.44
4,differs in other angles,2.45
5,N5 on C4 equatorial; N7 on C8 axial,2.74

C1CS[C@@H]2NCO[C@H]2C1

conformer,shape,relative energy (kcal/mol)
1,N5 on C4 equatorial; O7 on C8 equatorial,0.00
2,differs in other angles,3.47
3,differs in other angles,4.78

C1CS[C@@H]2NCSC[C@@H]2C1

conformer,shape,relative energy (kcal/mol)
1,differs in other angles,0.00
2,differs in other angles,1.73
3,differs in other angles,2.30
4,differs in other angles,3.82
5,differs in other angles,5.28